Bond lengths and angles (calculated, gas phase, atoms numbered as in the SMILES, hydrogens last)

Cc1cc(Cc2nnn([C@@H](C)S)n2)c(CN)cn1:

bond,length (Å)
C1-C2,1.499
C2:C3,1.390
C3:C4,1.392
C4-C5,1.513
C5-C6,1.489
C6:N7,1.352
N7:N8,1.310
N8:N9,1.318
N9-C10,1.454
C10-C11,1.515
C10-S12,1.815
N9:N13,1.325
C4:C14,1.396
C14-C15,1.510
C15-N16,1.462
C14:C17,1.396
C17:N18,1.330
N18:C2,1.340
N13:C6,1.328

angle,value (degrees)
C1-C2-C3,121.8
C1-C2-N18,116.5
C3-C2-N18,121.7
C2-C3-C4,120.4
C3-C4-C5,118.8
C3-C4-C14,118.3
C5-C4-C14,122.9
C4-C5-C6,111.2
C5-C6-N7,123.6
C5-C6-N13,124.2
N7-C6-N13,112.1
C6-N7-N8,106.3
N7-N8-N9,106.0
N8-N9-C10,121.4

Cc1cc(Cl)c(O)c(B(O)O)c1:

bond,length (Å)
C1-C2,1.502
C2:C3,1.396
C3:C4,1.382
C4-Cl5,1.725
C4:C6,1.401
C6-O7,1.346
C6:C8,1.405
C8-B9,1.557
B9-O10,1.372
B9-O11,1.361
C8:C12,1.404
C12:C2,1.386

angle,value (degrees)
C1-C2-C3,120.6
C1-C2-C12,121.8
C3-C2-C12,117.5
C2-C3-C4,120.9
C3-C4-Cl5,119.5
C3-C4-C6,121.2
Cl5-C4-C6,119.3
C4-C6-O7,117.1
C4-C6-C8,119.1
O7-C6-C8,123.8
C6-C8-B9,121.6
C6-C8-C12,118.1
B9-C8-C12,120.3
C8-B9-O10,118.3

Cc1cc(Cl)c(O)c2c1S[C@@H](C(N)=O)C2:

bond,length (Å)
C1-C2,1.499
C2:C3,1.392
C3:C4,1.389
C4-Cl5,1.735
C4:C6,1.395
C6-O7,1.353
C6:C8,1.389
C8:C9,1.391
C9-S10,1.764
S10-C11,1.825
C11-C12,1.535
C12-N13,1.349
C12=O14,1.216
C11-C15,1.534
C9:C2,1.395
C15-C8,1.500

angle,value (degrees)
C1-C2-C3,122.0
C1-C2-C9,121.4
C3-C2-C9,116.6
C2-C3-C4,120.9
C3-C4-Cl5,120.2
C3-C4-C6,121.7
Cl5-C4-C6,118.0
C4-C6-O7,123.2
C4-C6-C8,118.1
O7-C6-C8,118.7
C6-C8-C9,119.5
C6-C8-C15,126.0
C9-C8-C15,114.5
C8-C9-S10,112.1

Cc1cc(Cl)c(S)c(C(C)C)c1:

bond,length (Å)
C1-C2,1.502
C2:C3,1.387
C3:C4,1.389
C4-Cl5,1.736
C4:C6,1.397
C6-S7,1.763
C6:C8,1.410
C8-C9,1.514
C9-C10,1.525
C9-C11,1.531
C8:C12,1.390
C12:C2,1.394

angle,value (degrees)
C1-C2-C3,120.9
C1-C2-C12,120.9
C3-C2-C12,118.2
C2-C3-C4,120.3
C3-C4-Cl5,116.9
C3-C4-C6,121.8
Cl5-C4-C6,121.3
C4-C6-S7,123.5
C4-C6-C8,118.3
S7-C6-C8,118.2
C6-C8-C9,119.9
C6-C8-C12,119.0
C9-C8-C12,121.0
C8-C9-C10,113.6

Cc1cc(Cl)c([N+](=O)[O-])c(CO)c1:

bond,length (Å)
C1-C2,1.501
C2:C3,1.392
C3:C4,1.388
C4-Cl5,1.720
C4:C6,1.390
C6-N7,1.464
N7=O8,1.216
N7-O9,1.229
C6:C10,1.393
C10-C11,1.510
C11-O12,1.413
C10:C13,1.390
C13:C2,1.394

angle,value (degrees)
C1-C2-C3,120.4
C1-C2-C13,120.8
C3-C2-C13,118.8
C2-C3-C4,120.6
C3-C4-Cl5,119.2
C3-C4-C6,119.2
Cl5-C4-C6,121.5
C4-C6-N7,119.8
C4-C6-C10,121.8
N7-C6-C10,118.4
C6-N7-O8,117.9
C6-N7-O9,116.9
O8-N7-O9,125.1
C6-C10-C11,121.9

Cc1cc(Cl)cc(/N=N/[C@@H]2SCN[C@@H]2CCO)c1:

bond,length (Å)
C1-C2,1.503
C2:C3,1.399
C3:C4,1.385
C4-Cl5,1.731
C4:C6,1.388
C6:C7,1.388
C7-N8,1.429
N8=N9,1.246
N9-C10,1.462
C10-S11,1.808
S11-C12,1.857
C12-N13,1.442
N13-C14,1.464
C14-C15,1.520
C15-C16,1.522
C16-O17,1.413
C7:C18,1.396
C18:C2,1.388
C14-C10,1.539

angle,value (degrees)
C1-C2-C3,119.7
C1-C2-C18,121.1
C3-C2-C18,119.1
C2-C3-C4,120.1
C3-C4-Cl5,119.4
C3-C4-C6,121.3
Cl5-C4-C6,119.3
C4-C6-C7,118.3
C6-C7-N8,114.9
C6-C7-C18,121.1
N8-C7-C18,124.0
C7-N8-N9,114.3
N8-N9-C10,111.9
N9-C10-S11,108.3